# Conformers, computed (isolated molecules, atoms numbered as in the SMILES, hydrogens last, ±0.1 kcal/mol)

## FC(F)CC#COc1ccccc1

conformer	shape	energy above the lowest (kcal/mol)
1	F1-C2-C4-C5 -64°; C6-O7-C8-C9 177°	0.00
2	F1-C2-C4-C5 -64°; C6-O7-C8-C9 177°	0.03
3	F1-C2-C4-C5 -176°; C6-O7-C8-C9 2°	0.84
4	F1-C2-C4-C5 61°; C6-O7-C8-C9 -2°	1.03

## C#C[C@H](NC)C(=O)N[C@H]1CS[C@H](NN)c2nnc(C)nc21

conformer	shape	energy above the lowest (kcal/mol)
1	C2-C3-N4-C5 160°; C2-C3-C6-O7 -85°; C3-C6-N8-C9 178°; C6-N8-C9-C10 77°; S11-C12-N13-N14 64°	0.00
2	C2-C3-N4-C5 -50°; C2-C3-C6-O7 -24°; C3-C6-N8-C9 -173°; C6-N8-C9-C10 -77°; S11-C12-N13-N14 155°	1.33
3	C2-C3-N4-C5 61°; C2-C3-C6-O7 -85°; C3-C6-N8-C9 -173°; C6-N8-C9-C10 82°; S11-C12-N13-N14 53°	2.25
4	C2-C3-N4-C5 170°; C2-C3-C6-O7 106°; C3-C6-N8-C9 170°; C6-N8-C9-C10 83°; S11-C12-N13-N14 51°	2.65
5	C2-C3-N4-C5 64°; C2-C3-C6-O7 -98°; C3-C6-N8-C9 162°; C6-N8-C9-C10 159°; S11-C12-N13-N14 67°	2.87

## C#C[C@H](NC)C(=O)N[C@H]1CS[C@@H](NN)c2nnc(C)nc21

conformer	shape	energy above the lowest (kcal/mol)
1	C2-C3-N4-C5 -62°; C2-C3-C6-O7 163°; C3-C6-N8-C9 176°; C6-N8-C9-C10 70°; S11-C12-N13-N14 -54°	0.00
2	C2-C3-N4-C5 160°; C2-C3-C6-O7 -86°; C3-C6-N8-C9 174°; C6-N8-C9-C10 78°; S11-C12-N13-N14 -73°	0.37
3	C2-C3-N4-C5 161°; C2-C3-C6-O7 -87°; C3-C6-N8-C9 174°; C6-N8-C9-C10 75°; S11-C12-N13-N14 -73°	0.37
4	C2-C3-N4-C5 70°; C2-C3-C6-O7 -44°; C3-C6-N8-C9 170°; C6-N8-C9-C10 73°; S11-C12-N13-N14 -71°	1.46
5	C2-C3-N4-C5 160°; C2-C3-C6-O7 -86°; C3-C6-N8-C9 179°; C6-N8-C9-C10 74°; S11-C12-N13-N14 73°	2.11

## C#C[C@H](NC)C(=O)N[C@@H]1CS[C@H](NN)c2nnc(C)nc21

conformer	shape	energy above the lowest (kcal/mol)
1	C2-C3-N4-C5 160°; C2-C3-C6-O7 -83°; C3-C6-N8-C9 -170°; C6-N8-C9-C10 -73°; S11-C12-N13-N14 69°	0.00
2	C2-C3-N4-C5 74°; C2-C3-C6-O7 164°; C3-C6-N8-C9 178°; C6-N8-C9-C10 -84°; S11-C12-N13-N14 63°	0.28
3	C2-C3-N4-C5 -50°; C2-C3-C6-O7 -24°; C3-C6-N8-C9 -174°; C6-N8-C9-C10 -75°; S11-C12-N13-N14 53°	1.08
4	C2-C3-N4-C5 -50°; C2-C3-C6-O7 -26°; C3-C6-N8-C9 -174°; C6-N8-C9-C10 -78°; S11-C12-N13-N14 -76°	1.89
5	C2-C3-N4-C5 72°; C2-C3-C6-O7 170°; C3-C6-N8-C9 -172°; C6-N8-C9-C10 -70°; S11-C12-N13-N14 62°	2.58

## CO/C(Cc1ccc(C(F)(F)F)cc1)=N/CCO

conformer	shape	energy above the lowest (kcal/mol)
1	C1-O2-C3-C4 179°; O2-C3-C4-C5 -100°; C3-C4-C5-C6 41°; C7-C8-C9-F10 -52°; C3-N15-C16-C17 -160°; hydrogen bond O18-H···N15 2.28 Å	0.00
2	C1-O2-C3-C4 177°; O2-C3-C4-C5 -98°; C3-C4-C5-C6 -122°; C7-C8-C9-F10 -136°; C3-N15-C16-C17 172°; hydrogen bond O18-H···N15 2.27 Å	0.07
3	C1-O2-C3-C4 178°; O2-C3-C4-C5 -99°; C3-C4-C5-C6 57°; C7-C8-C9-F10 -92°; C3-N15-C16-C17 165°; hydrogen bond O18-H···N15 2.27 Å	0.07
4	C1-O2-C3-C4 177°; O2-C3-C4-C5 -99°; C3-C4-C5-C6 -122°; C7-C8-C9-F10 151°; C3-N15-C16-C17 -120°; hydrogen bond O18-H···N15 2.29 Å	0.28
5	C1-O2-C3-C4 -178°; O2-C3-C4-C5 68°; C3-C4-C5-C6 -111°; C7-C8-C9-F10 -92°; C3-N15-C16-C17 161°; hydrogen bond O18-H···N15 2.26 Å	0.70

## N#C[C@](N)(COC(F)(F)F)B(O)O

conformer	shape	energy above the lowest (kcal/mol)
1	C2-C3-N4-H14 45°; C2-C3-C5-O6 64°; C3-C5-O6-C7 178°; C5-O6-C7-F8 -61°; C2-C3-B11-O12 -139°; hydrogen bond O12-H···N4 2.17 Å	0.00
2	C2-C3-N4-H14 49°; C2-C3-C5-O6 -172°; C3-C5-O6-C7 175°; C5-O6-C7-F8 59°; C2-C3-B11-O12 44°; hydrogen bond O13-H···N4 2.22 Å	1.25
3	C2-C3-N4-H14 68°; C2-C3-C5-O6 -176°; C3-C5-O6-C7 175°; C5-O6-C7-F8 -61°; C2-C3-B11-O12 -107°	5.70
4	C2-C3-N4-H14 163°; C2-C3-C5-O6 65°; C3-C5-O6-C7 167°; C5-O6-C7-F8 56°; C2-C3-B11-O12 -142°	6.80